A distorted molecule, calculated positions (Å) and forces (eV/Å, ±0.009). Atoms in the order of the SMILES, hydrogens last

CSC[C@@](N)(O)c1ccc(Cl)cc1

Energy above the relaxed shape: 1.059 eV

| atom | x (Å) | y (Å) | z (Å) | Fx (eV/Å) | Fy (eV/Å) | Fz (eV/Å) |
| --- | --- | --- | --- | --- | --- | --- |
| C1 | -1.293 | -2.265 | -0.153 | -0.022 | 0.010 | -0.006 |
| S2 | -2.390 | -1.173 | 0.777 | 0.001 | -0.014 | -0.007 |
| C3 | -2.106 | 0.414 | -0.030 | 0.034 | -0.003 | -0.016 |
| C4 | -0.907 | 1.210 | 0.515 | -0.049 | 0.017 | 0.076 |
| N5 | -0.961 | 2.520 | -0.082 | 0.033 | -0.011 | -0.014 |
| O6 | -1.030 | 1.319 | 1.925 | -0.119 | 0.089 | -0.076 |
| C7 | 0.411 | 0.558 | 0.125 | -0.113 | 0.040 | 0.376 |
| C8 | 0.776 | 0.487 | -1.221 | 0.066 | -0.043 | 0.048 |
| C9 | 1.944 | -0.153 | -1.609 | 0.027 | -0.004 | -0.031 |
| C10 | 2.758 | -0.725 | -0.638 | -0.063 | 0.049 | -0.046 |
| Cl11 | 4.215 | -1.529 | -1.115 | -0.010 | 0.002 | 0.015 |
| C12 | 2.425 | -0.650 | 0.706 | -0.003 | -0.034 | 0.351 |
| C13 | 1.250 | -0.005 | 1.081 | -0.947 | 0.229 | 4.004 |
| H14 | -1.510 | -3.273 | 0.192 | -0.001 | -0.005 | 0.003 |
| H15 | -0.246 | -2.040 | 0.020 | 0.010 | 0.001 | 0.009 |
| H16 | -1.521 | -2.199 | -1.215 | 0.002 | 0.004 | 0.004 |
| H17 | -2.011 | 0.270 | -1.105 | 0.000 | -0.001 | 0.021 |
| H18 | -3.005 | 1.002 | 0.160 | -0.017 | 0.008 | -0.003 |
| H19 | -1.776 | 3.009 | 0.268 | -0.018 | 0.002 | 0.008 |
| H20 | -0.147 | 3.053 | 0.196 | -0.003 | 0.000 | 0.003 |
| H21 | -1.314 | 0.455 | 2.250 | 0.006 | -0.021 | -0.001 |
| H22 | 0.143 | 0.945 | -1.968 | -0.010 | 0.008 | 0.017 |
| H23 | 2.229 | -0.209 | -2.649 | -0.003 | -0.003 | 0.000 |
| H24 | 3.076 | -1.089 | 1.447 | 0.003 | -0.001 | -0.022 |
| H25 | 0.911 | 0.088 | 2.439 | 1.196 | -0.316 | -4.713 |

Bond to hydrogen, length, relaxed length, force on H away from its neighbour:
C1–H14 1.087 1.087 0.006
C1–H15 1.085 1.085 0.011
C1–H16 1.088 1.088 -0.004
C3–H17 1.089 1.089 -0.021
C3–H18 1.091 1.091 0.018
N5–H19 1.013 1.013 0.018
N5–H20 1.012 1.012 -0.002
O6–H21 0.966 0.966 0.017
C8–H22 1.081 1.081 -0.003
C9–H23 1.080 1.080 -0.001
C12–H24 1.080 1.080 -0.013
C13–H25 1.403 1.080 -4.873